Isomers, calculated (isolated molecules, 298.15 K)

C10H10ClNO2 (±0.01 eV)

isomer,enthalpy above the lowest of these (eV)
N/C=C/C(=O)OCc1ccc(Cl)cc1,0.166
N/C=C\C(=O)OCc1ccc(Cl)cc1,0.000

C14H17N3O (±0.03 eV)

isomer,enthalpy above the lowest of these (eV)
c1cncc(CN[C@H]2CCc3cnoc3CC2)c1,2.788
c1cc2c(c(OCc3c[nH]nn3)c1)CCCCC2,2.274
c1cc(CN[C@H]2CCCCO2)c2ccnnc2c1,2.265
[N-]=[N+]=NC(=O)[C@H]1CCC[C@@H](Cc2ccccc2)C1,2.060
CNc1ccccc1Oc1ccc(N(C)C)cn1,2.056
CN(c1ccnc2c(O)cccc12)[C@H]1CCCN1,1.238
Nc1ccc(C[C@](N)(O)c2ccc(N)cc2)cc1,0.533
CC(C)(C)c1c[nH]c(C(=O)Nc2ccccc2)n1,0.000

C8H7BrN8O4S (±0.014 eV)

isomer,enthalpy above the lowest of these (eV)
Cc1cc(S(=O)(=O)c2nnn(/C=N\O/C=N/O)n2)nc(Br)n1,0.188
Cc1cc(S(=O)(=O)c2nnn(/C=N/O/C=N/O)n2)nc(Br)n1,0.117
Cc1cc(S(=O)(=O)c2nnn(/C=N/O/C=N\O)n2)nc(Br)n1,0.035
Cc1cc(S(=O)(=O)c2nnn(/C=N\O/C=N\O)n2)nc(Br)n1,0.000